**Computed heats of reaction (gas phase, 298.15 K, ±0.02 eV)**

reaction: type; reaction enthalpy (eV); Gibbs energy of reaction (eV); log10 K
- O=P(O)(O)CCl + water, O ⇌ O=P(O)(O)CO + hydrogen chloride, Cl: exchange of chlorine for hydroxyl; 0.211; 0.227; -3.8
- O=P(O)(O)CCl + chlorine, ClCl ⇌ O=P(O)(O)C(Cl)Cl + hydrogen chloride, Cl: chlorination of a saturated carbon; -0.987; -0.949; 16.0